Bonds broken and formed (calculated, isolated molecules, 298.15 K, bond dissociation enthalpies in kcal/mol, ±0.5 kcal/mol):

Cc1c[nH]c(F)n1 + C → CCc1c[nH]c(F)n1 + [H][H]: ΔH 12.7 kcal/mol
  broken: C-H in Cc1c[nH]c(F)n1 90.4, C-H in C 104.7
  formed: C-C in CCc1c[nH]c(F)n1 78.3, H-H in [H][H] 104.1

Cc1c[nH]c(S(C)(=O)=O)n1 + ClCl → Cl + Cc1c[nH]c(S(=O)(=O)CCl)n1: ΔH -23.1 kcal/mol
  broken: H-C in Cc1c[nH]c(S(C)(=O)=O)n1 104.6, Cl-Cl in ClCl 57.8
  formed: H-Cl in Cl 103.0, C-Cl in Cc1c[nH]c(S(=O)(=O)CCl)n1 82.5

Cc1nc(C=O)c[nH]1 + BrBr → Cc1nc(Br)c[nH]1 + O=CBr: ΔH -1.4 kcal/mol
  broken: C-C in Cc1nc(C=O)c[nH]1 105.6, Br-Br in BrBr 46.0
  formed: C-Br in Cc1nc(Br)c[nH]1 85.3, C-Br in O=CBr 67.7